# Geometry and vibrations of NCc1ccc(F)nn1, C5H6FN3, computed (gas phase, Å, at the energy minimum)

Vibrational wavenumbers, cm⁻¹: 46, 121, 217, 251, 332, 388, 435, 453, 523, 585, 646, 746, 774, 849, 857, 873, 988, 1005, 1053, 1077, 1113, 1176, 1194, 1258, 1290, 1323, 1386, 1419, 1490, 1510, 1611, 1636, 1665, 3036, 3080, 3215, 3229, 3508, 3596
Zero-point energy: 298.8 kJ/mol
Entropy at 298.15 K (vibrations below 60 cm^-1 counted as 60): 365.8 J/(mol K)
Rotational constants (GHz): 4.923, 0.991, 0.852

15
C5H6FN3
H -0.6464 -1.5570 -0.5579
H -1.6512 -1.8230 1.7729
H 1.8797 -0.2259 -1.3940
H -0.5841 0.9008 -2.4705
N 0.1106 0.1690 -2.3976
N 0.6281 1.1551 0.9555
H 1.4477 1.4784 -1.3123
C -0.4548 -0.8628 0.2463
C 0.3746 0.2492 0.0221
C -0.6694 -0.0116 2.4112
C -1.0028 -1.0075 1.4929
C 1.0399 0.4660 -1.3097
F -1.1700 -0.0937 3.6409
H 0.6027 0.1453 -3.2797
N 0.0954 1.0177 2.1800